# Bond dissociation enthalpy by substituent, computed (isolated molecules, 298.15 K, from a machine-learned potential, ±0.5 kcal/mol)

substituent: molecule | product | bond dissociation enthalpy (kcal/mol)
- amino: CCCC#CCN | [CH2]CC + [C]#CCN | 124.1
- methyl: CCC#CCCC | [C]#CCC + [CH2]CC | 124.3
- aminomethyl: CCCC#CCCN | [CH2]CC + [C]#CCCN | 124.3
- isopropyl: CCCC#CCC(C)C | [CH2]CC + [C]#CCC(C)C | 124.5
- phenyl: CCCC#CCc1ccccc1 | [CH2]CC + [C]#CCc1ccccc1 | 124.5
- hydroxymethyl: CCCC#CCCO | [CH2]CC + [C]#CCCO | 124.6
- cyclopropyl: CCCC#CCC1CC1 | [CH2]CC + [C]#CCC1CC1 | 124.9
- methylthio: CCCC#CCSC | [CH2]CC + [C]#CCSC | 125.2
- methoxycarbonyl: CCCC#CCC(=O)OC | [CH2]CC + [C]#CCC(=O)OC | 126.0
- bromo: CCCC#CCBr | [CH2]CC + [C]#CCBr | 126.3
- trifluoromethyl: CCCC#CCC(F)(F)F | [CH2]CC + [C]#CCC(F)(F)F | 126.4
- nitro: CCCC#CC[N+](=O)[O-] | [CH2]CC + [C]#CC[N+](=O)[O-] | 127.4

- methoxycarbonyl: COC(=O)C(O)CB(O)O | COC(=O)[C](O)CB(O)O + [H] | 83.0
- propynyl: CC#CC(O)CB(O)O | CC#C[C](O)CB(O)O + [H] | 83.5
- 4-methoxyphenyl: COc1ccc(C(O)CB(O)O)cc1 | COc1ccc([C](O)CB(O)O)cc1 + [H] | 85.0
- allyl: C=CCC(O)CB(O)O | C=CC[C](O)CB(O)O + [H] | 93.6
- hydroxymethyl: OCC(O)CB(O)O | OC[C](O)CB(O)O + [H] | 93.7
- H: OCCB(O)O | O[CH]CB(O)O + [H] | 95.1
- phenoxy: OB(O)CC(O)Oc1ccccc1 | OB(O)C[C](O)Oc1ccccc1 + [H] | 95.8
- methoxy: COC(O)CB(O)O | CO[C](O)CB(O)O + [H] | 98.5